# Geometry and vibrations (computed, gas phase, Å, at the energy minimum)

## C[C@H](C1CC1)[C@H]1C[C@@H]2CCN[C@H]2O1, C11H19NO

32
C[C@H](C1CC1)[C@H]1C[C@@H]2CCN[C@H]2O1
H -1.616 2.711 0.290
C 1.522 -1.311 -2.800
H -0.056 1.147 2.523
H -2.605 -0.555 2.905
C -1.290 0.639 0.786
C 0.700 -0.646 -1.712
H -1.860 2.321 3.794
H 3.507 -0.309 -2.908
C -2.152 1.617 3.031
N 2.907 -0.498 -0.886
H -1.397 -0.126 4.197
C 2.984 -1.027 -2.282
H -0.720 -1.405 1.018
H 2.901 0.516 -0.925
H 1.336 -2.385 -2.835
H 1.613 -2.001 -0.325
H 0.737 0.438 -1.856
C -0.654 -1.010 -1.136
C 1.574 -0.915 -0.514
O 0.936 -0.268 0.550
H -1.192 1.722 -1.106
H 1.357 -0.906 -3.795
H -3.060 1.870 2.501
H -2.342 0.361 0.649
H -0.831 -2.084 -1.190
H 0.049 2.171 0.068
C -1.876 0.155 3.272
H 3.565 -1.947 -2.278
C -1.078 0.915 2.255
C -0.471 -0.570 0.357
C -0.994 1.882 -0.046
H -1.496 -0.502 -1.601

Frequencies (harmonic, cm-1): 49, 61, 94, 118, 142, 190, 239, 260, 262, 287, 321, 358, 446, 454, 536, 602, 644, 674, 704, 760, 794, 807, 834, 844, 848, 905, 915, 937, 943, 971, 977, 1000, 1004, 1021, 1046, 1051, 1068, 1074, 1110, 1128, 1145, 1160, 1174, 1194, 1196, 1204, 1222, 1228, 1230, 1260, 1272, 1292, 1293, 1310, 1334, 1345, 1360, 1370, 1389, 1393, 1412, 1414, 1433, 1465, 1474, 1497, 1501, 1507, 1514, 1518, 1520, 2933, 3002, 3024, 3025, 3038, 3058, 3061, 3074, 3110, 3111, 3114, 3122, 3130, 3137, 3142, 3170, 3224, 3237, 3489
Zero-point energy: 7.892 eV
Entropy at 298.15 K (vibrations below 60 cm^-1 counted as 60): 457.7 J/(mol K)
Rotational constants (GHz): 2.083, 0.415, 0.399

## C[C@H](C1CC1)[C@@H]1C[C@H]2CCN[C@@H]2O1, C11H19NO

32
C[C@H](C1CC1)[C@@H]1C[C@H]2CCN[C@@H]2O1
C 1.451 0.569 0.582
H -3.251 -1.619 -0.985
H 2.698 -1.403 3.190
H -0.927 -1.846 0.546
C 3.684 0.007 1.777
H 2.390 -1.418 0.714
H 1.772 -0.046 -1.476
C -1.989 0.607 -0.179
H 1.554 1.498 1.154
H -2.552 0.156 0.659
H -0.174 -0.070 1.808
H 1.154 1.602 -1.297
H -0.856 0.065 -1.825
H -3.566 1.845 -0.575
C 1.822 0.858 -0.867
H 4.548 -0.630 1.666
H -2.529 -1.596 -2.599
H -4.494 0.234 -1.856
C -1.421 -0.472 -1.057
C -2.684 -1.013 -1.694
H -3.238 0.636 -3.021
O -0.849 1.239 0.357
C 2.578 -0.456 2.688
C -0.440 -1.112 -0.096
N -2.837 1.351 -1.067
H 3.892 1.067 1.744
H 2.844 1.233 -0.923
C 2.376 -0.450 1.200
C -3.417 0.327 -1.991
H 0.405 -1.595 -0.583
H 2.054 0.298 3.259
C 0.001 0.136 0.748

Frequencies (harmonic, cm-1): 46, 64, 89, 108, 134, 188, 234, 262, 266, 282, 336, 356, 446, 450, 562, 579, 608, 633, 696, 769, 807, 815, 830, 845, 871, 895, 920, 935, 941, 959, 983, 997, 1015, 1021, 1050, 1058, 1076, 1076, 1121, 1134, 1139, 1164, 1175, 1188, 1193, 1204, 1210, 1224, 1226, 1243, 1275, 1295, 1301, 1308, 1341, 1345, 1362, 1383, 1398, 1410, 1418, 1432, 1438, 1456, 1473, 1498, 1504, 1510, 1515, 1519, 1531, 2882, 3013, 3022, 3034, 3036, 3046, 3054, 3062, 3085, 3103, 3116, 3120, 3128, 3138, 3142, 3146, 3225, 3238, 3565
Zero-point energy: 7.891 eV
Entropy at 298.15 K (vibrations below 60 cm^-1 counted as 60): 459.2 J/(mol K)
Rotational constants (GHz): 2.206, 0.397, 0.391

## C=CCCC(=O)SCc1ccc(Cl)cc1, C12H13ClOS

28
C=CCCC(=O)SCc1ccc(Cl)cc1
C -0.935 1.265 1.488
C 0.796 -1.724 -1.603
H -2.113 -0.328 2.156
H 2.211 0.534 -1.106
C -1.146 0.162 2.205
H -1.557 -0.817 -2.613
H 0.025 1.764 1.503
H -1.707 1.690 0.863
C -0.102 -0.496 3.055
Cl -0.908 3.975 -2.483
H 1.865 -1.801 -1.420
C -0.877 -0.010 -2.368
C -0.410 2.334 -2.242
H 0.530 -2.366 -2.441
S -0.054 -2.440 -0.169
C 0.850 2.070 -1.727
H -0.472 -0.634 4.072
C 1.240 0.750 -1.530
C 0.383 -0.301 -1.847
C -1.282 1.302 -2.570
C 0.897 -1.690 1.122
H 1.513 2.886 -1.479
H 0.785 0.135 3.103
C 0.305 -1.870 2.499
H 1.070 -2.318 3.133
O 1.905 -1.058 0.917
H -2.256 1.529 -2.975
H -0.554 -2.542 2.458

Frequencies (harmonic, cm-1): 24, 33, 47, 59, 85, 96, 104, 160, 183, 234, 272, 303, 331, 360, 373, 412, 418, 427, 491, 519, 592, 640, 641, 654, 712, 718, 745, 827, 839, 846, 855, 878, 924, 943, 964, 968, 981, 1010, 1021, 1036, 1065, 1119, 1120, 1146, 1178, 1198, 1217, 1229, 1251, 1274, 1313, 1320, 1340, 1349, 1365, 1438, 1456, 1458, 1478, 1493, 1531, 1622, 1646, 1693, 1738, 3046, 3052, 3075, 3099, 3111, 3138, 3139, 3147, 3174, 3199, 3210, 3214, 3235
Zero-point energy: 5.989 eV
Entropy at 298.15 K (vibrations below 60 cm^-1 counted as 60): 525.9 J/(mol K)
Rotational constants (GHz): 0.803, 0.297, 0.253